## Conformers, computed (gas phase, atoms numbered as in the SMILES, hydrogens last, from a machine-learned potential, ±0.1 kcal/mol)

### C[S@@](=O)[N@@]1C[C@@H]1c1cccs1

| conformer | shape | relative energy (kcal/mol) |
| --- | --- | --- |
| 1 | C1-S2-N4-C5 -152°; C5-C6-C7-C8 -59° | 0.00 |
| 2 | C1-S2-N4-C5 -153°; C5-C6-C7-C8 25° | 0.59 |

### C[S@@](=O)[N@@]1C[C@H]1c1cccs1

| conformer | shape | relative energy (kcal/mol) |
| --- | --- | --- |
| 1 | C1-S2-N4-C5 -141°; C5-C6-C7-C8 6° | 0.00 |
| 2 | C1-S2-N4-C5 94°; C5-C6-C7-C8 141° | 0.68 |
| 3 | C1-S2-N4-C5 91°; C5-C6-C7-C8 -30° | 1.40 |